## Conformers of CN(CS(=O)(=O)N[C@H]1N[C@H](C(C)(C)C)CCCS1)c1ncco1, calculated (isolated molecules, atoms numbered as in the SMILES, hydrogens last, from a machine-learned potential, ±0.1 kcal/mol)

conformer: shape | relative energy (kcal/mol)
1: C1-N2-C3-S4 -67°; N2-C3-S4-O5 107°; C3-S4-N7-C8 87°; S4-N7-C8-N9 82°; N9-C10-C11-C12 -63° | 0.00
2: C1-N2-C3-S4 -67°; N2-C3-S4-O5 -56°; C3-S4-N7-C8 -110°; S4-N7-C8-N9 121°; N9-C10-C11-C12 58° | 4.57
3: C1-N2-C3-S4 61°; N2-C3-S4-O5 45°; C3-S4-N7-C8 122°; S4-N7-C8-N9 66°; N9-C10-C11-C12 172° | 5.03
4: C1-N2-C3-S4 -69°; N2-C3-S4-O5 74°; C3-S4-N7-C8 152°; S4-N7-C8-N9 137°; N9-C10-C11-C12 175° | 6.65